A relaxed molecule: calculated positions (Å); atoms in no particular order

20
C9H8N2O
H -0.623 2.600 0.299
C -1.225 2.032 1.009
N 0.141 1.718 3.218
C 1.757 -0.828 -0.481
N -0.716 -1.743 -3.231
C -0.466 1.865 2.244
H -0.692 -2.406 -0.167
H 1.504 -1.766 -0.958
H -2.232 -1.602 -0.473
H 3.322 0.453 0.127
O -2.839 0.461 0.282
C 0.688 0.031 -0.020
C 3.044 -0.483 -0.340
H 1.006 0.971 0.414
H 3.840 -1.125 -0.684
C -0.928 -1.662 -2.097
C -1.160 -1.551 -0.656
C -0.629 -0.254 -0.089
C -1.655 0.697 0.388
H -2.135 2.588 1.215

Bonds of each atom but hydrogen, with their lengths:
C2: H1 1.090, C6 1.459, C19 1.534, H20 1.086
N3: C6 1.157
C4: H8 1.082, C12 1.447, C13 1.340
N5: C16 1.156
C6: C2 1.459, N3 1.157
O11: C19 1.212
C12: C4 1.447, H14 1.083, C18 1.349
C13: C4 1.340, H10 1.082, H15 1.079
C16: N5 1.156, C17 1.464
C17: H7 1.090, H9 1.089, C16 1.464, C18 1.512
C18: C12 1.349, C17 1.512, C19 1.478
C19: C2 1.534, O11 1.212, C18 1.478

Double bonds: C4=C13, O11=C19, C12=C18
Triple bonds: N3#C6, N5#C16

C12=C18 E: C4 and C19 on opposite sides

SMILES: C=C/C=C(\CC#N)C(=O)CC#N

Atoms in the order of the SMILES: C13, C4, C12, C18, C17, C16, N5, C19, O11, C2, C6, N3